Computed conformers (isolated molecules, atoms numbered as in the SMILES, hydrogens last, ±0.1 kcal/mol):

Nc1ccc(/C=C\c2ccccc2)cc1

| conformer | shape | relative energy (kcal/mol) |
| --- | --- | --- |
| 1 | H16-N1-C2-C3 27°; C4-C5-C6-C7 -37°; C6-C7-C8-C9 140° | 0.00 |
| 2 | H16-N1-C2-C3 26°; C4-C5-C6-C7 -38°; C6-C7-C8-C9 -39° | 0.00 |
| 3 | H16-N1-C2-C3 157°; C4-C5-C6-C7 -34°; C6-C7-C8-C9 -43° | 0.00 |

NCc1nccc2c(S)ccnc12

| conformer | shape | relative energy (kcal/mol) |
| --- | --- | --- |
| 1 | H14-N1-C2-C3 -49°; N1-C2-C3-N4 5°; C7-C8-S9-H20 179° | 0.00 |
| 2 | H14-N1-C2-C3 58°; N1-C2-C3-N4 2°; C7-C8-S9-H20 35° | 0.90 |
| 3 | H14-N1-C2-C3 158°; N1-C2-C3-N4 -19°; C7-C8-S9-H20 37° | 1.59 |
| 4 | H14-N1-C2-C3 168°; N1-C2-C3-N4 -117°; C7-C8-S9-H20 35° | 1.68 |